Computed conformers of C=C(C)NS(=O)(=O)c1nnc(C(=O)NC(F)F)s1 (isolated molecules, atoms numbered as in the SMILES, hydrogens last, ±0.4 kJ/mol):

{"conformer": "1", "shape": "C1-C2-N4-S5 -41°; C2-N4-S5-O6 58°; N4-S5-C8-N9 -40°; N10-C11-C12-O13 180°; C11-C12-N14-C15 180°", "energy_above_the_lowest_kj_per_mol": 0.0}
{"conformer": "2", "shape": "C1-C2-N4-S5 43°; C2-N4-S5-O6 -58°; N4-S5-C8-N9 41°; N10-C11-C12-O13 -180°; C11-C12-N14-C15 -180°", "energy_above_the_lowest_kj_per_mol": 0.0}
{"conformer": "3", "shape": "C1-C2-N4-S5 -144°; C2-N4-S5-O6 174°; N4-S5-C8-N9 -67°; N10-C11-C12-O13 180°; C11-C12-N14-C15 -179°", "energy_above_the_lowest_kj_per_mol": 5.1}
{"conformer": "4", "shape": "C1-C2-N4-S5 -4°; C2-N4-S5-O6 45°; N4-S5-C8-N9 85°; N10-C11-C12-O13 -179°; C11-C12-N14-C15 -180°", "energy_above_the_lowest_kj_per_mol": 8.7}